**Acidities (computed, gas phase, 298.15 K, from a machine-learned potential, ±2 kJ/mol)**

O=C(CCF)Oc1ccccc1

ion formed: atom | deprotonation enthalpy (kJ/mol)
O=C([CH-]CF)Oc1ccccc1: C | 1471

CC(=O)C=CC(O)Cc1ccccc1

[CH2-]C(=O)C=CC(O)Cc1ccccc1: C | 1468
CC(=O)C=CC([O-])Cc1ccccc1: O | 1499

CN(C)C1NC1C(=O)O

CN(C)C1NC1C(=O)[O-]: O | 1410
CN(C)C1[N-]C1C(=O)O: N | 1515
CN(C)C1N[C-]1C(=O)O: C | 1568

CC(=O)CC=Cc1cccc(OC(C)=O)c1

CC(=O)[CH-]C=Cc1cccc(OC(C)=O)c1: C | 1433
[CH2-]C(=O)Oc1cccc(C=CCC(C)=O)c1: C | 1488
[CH2-]C(=O)CC=Cc1cccc(OC(C)=O)c1: C | 1514

CC(=O)OCSCN(C)C

[CH2-]C(=O)OCSCN(C)C: C | 1517

CC(=O)NC(C)CCC(C)C

CC(=O)[N-]C(C)CCC(C)C: N | 1493
[CH2-]C(=O)NC(C)CCC(C)C: C | 1568

C#CCN1C=CNC=C1

C#CCN1C=C[N-]C=C1: N | 1516
[C-]#CCN1C=CNC=C1: C | 1570

CC(=O)OC(=O)CCC(=O)CC(=O)O

CC(=O)OC(=O)CCC(=O)[CH-]C(=O)O: C | 1368
CC(=O)OC(=O)CCC(=O)CC(=O)[O-]: O | 1369
CC(=O)OC(=O)[CH-]CC(=O)CC(=O)O: C | 1424
[CH2-]C(=O)OC(=O)CCC(=O)CC(=O)O: C | 1451

FC(F)(F)c1ccc2c(Br)c[nH]c2c1

FC(F)(F)c1ccc2c(Br)c[n-]c2c1: N | 1390

c1ccc(N2CCNCC2)cc1

c1ccc(N2CC[N-]CC2)cc1: N | 1602